## Conformers, computed (isolated molecules, atoms numbered as in the SMILES, hydrogens last, ±0.004 eV)

### O[C@H](c1ccccc1)[C@@H]1CCC[C@]23CCCC[C@H]2CC[C@H]13

{"conformer": "1", "shape": "H22-O1-C2-C3 -51°; O1-C2-C3-C4 -56°; O1-C2-C9-C10 -59°", "delta_e_ev": 0.000}
{"conformer": "2", "shape": "H22-O1-C2-C3 -51°; O1-C2-C3-C4 -53°; O1-C2-C9-C10 -57°", "delta_e_ev": 0.046}
{"conformer": "3", "shape": "H22-O1-C2-C3 -56°; O1-C2-C3-C4 155°; O1-C2-C9-C10 51°", "delta_e_ev": 0.094}

### CP(C)/C=C/C=C/[Si](C)(C)C

{"conformer": "1", "shape": "C1-P2-C4-C5 -130°; C4-C5-C6-C7 -180°; C6-C7-Si8-C9 121°", "delta_e_ev": 0.000}
{"conformer": "2", "shape": "C1-P2-C4-C5 134°; C4-C5-C6-C7 -28°; C6-C7-Si8-C9 1°", "delta_e_ev": 0.127}
{"conformer": "3", "shape": "C1-P2-C4-C5 -51°; C4-C5-C6-C7 -180°; C6-C7-Si8-C9 180°", "delta_e_ev": 0.170}

### CP(C)/C=C/C=C\[Si](C)(C)C

{"conformer": "1", "shape": "C1-P2-C4-C5 -122°; C4-C5-C6-C7 -178°; C6-C7-Si8-C9 60°", "delta_e_ev": 0.000}
{"conformer": "2", "shape": "C1-P2-C4-C5 -130°; C4-C5-C6-C7 -180°; C6-C7-Si8-C9 -61°", "delta_e_ev": 0.004}
{"conformer": "3", "shape": "C1-P2-C4-C5 -128°; C4-C5-C6-C7 -179°; C6-C7-Si8-C9 60°", "delta_e_ev": 0.005}
{"conformer": "4", "shape": "C1-P2-C4-C5 -51°; C4-C5-C6-C7 -180°; C6-C7-Si8-C9 180°", "delta_e_ev": 0.115}

### CP(C)/C=C\C=C\[Si](C)(C)C

{"conformer": "1", "shape": "C1-P2-C4-C5 129°; C4-C5-C6-C7 -179°; C6-C7-Si8-C9 1°", "delta_e_ev": 0.000}
{"conformer": "2", "shape": "C1-P2-C4-C5 -128°; C4-C5-C6-C7 177°; C6-C7-Si8-C9 -6°", "delta_e_ev": 0.002}
{"conformer": "3", "shape": "C1-P2-C4-C5 83°; C4-C5-C6-C7 -174°; C6-C7-Si8-C9 0°", "delta_e_ev": 0.024}
{"conformer": "4", "shape": "C1-P2-C4-C5 -54°; C4-C5-C6-C7 -178°; C6-C7-Si8-C9 4°", "delta_e_ev": 0.193}